Isomers, computed (gas phase, 298.15 K)

**C11H15N (±0.2 kcal/mol)**

isomer: ΔH relative to the lowest isomer listed (kcal/mol)
- C/C(=C/CN)c1ccc(C)cc1: 0.0
- C/C(=C\CN)c1ccc(C)cc1: 0.3

**C13H16 (±0.6 kcal/mol)**

- c1ccc(C[C@@H]2[C@H]3CCC[C@H]32)cc1: 0.0
- Cc1cccc(/C=C/CC2CC2)c1: 12.2
- C=C(C)[C@H](c1ccccc1)C1CC1: 14.2
- C#CCCCCCc1ccccc1: 22.3

**C5H10O4S (±0.2 kcal/mol)**

- COCO[C@]1(S)C[C@H](O)O1: 0.0
- COCO[C@]1(S)C[C@@H](O)O1: 3.2